## Enthalpies of homolysis (computed, gas phase, 298.15 K, from a machine-learned potential, ±1.8 kJ/mol)

### N#CCPCCF

{"bond": "C-P", "radicals_formed": "[CH2]C#N + FCC[PH]", "enthalpy_of_homolysis_kj_per_mol": 279.5}
{"bond": "C-P", "radicals_formed": "N#CC[PH] + [CH2]CF", "enthalpy_of_homolysis_kj_per_mol": 314.5}
{"bond": "P-H", "radicals_formed": "N#CC[P]CCF + [H]", "enthalpy_of_homolysis_kj_per_mol": 343.4}
{"bond": "C-C", "radicals_formed": "[CH2]PCC#N + [CH2]F", "enthalpy_of_homolysis_kj_per_mol": 371.8}
{"bond": "C-H", "radicals_formed": "N#C[CH]PCCF + [H]", "enthalpy_of_homolysis_kj_per_mol": 376.1}
{"bond": "C-H", "radicals_formed": "N#CCP[CH]CF + [H]", "enthalpy_of_homolysis_kj_per_mol": 412.6}
{"bond": "C-H", "radicals_formed": "N#CCPC[CH]F + [H]", "enthalpy_of_homolysis_kj_per_mol": 415.8}
{"bond": "C-F", "radicals_formed": "[CH2]CPCC#N + [F]", "enthalpy_of_homolysis_kj_per_mol": 467.2}
{"bond": "C-C", "radicals_formed": "[C]#N + [CH2]PCCF", "enthalpy_of_homolysis_kj_per_mol": 487.3}

### N#CCP[N+](=O)[O-]

{"bond": "N-P", "radicals_formed": "N#CC[PH] + O=[N+][O-]", "enthalpy_of_homolysis_kj_per_mol": 184.0}
{"bond": "C-P", "radicals_formed": "[CH2]C#N + O=[N+]([O-])[PH]", "enthalpy_of_homolysis_kj_per_mol": 273.9}
{"bond": "P-H", "radicals_formed": "N#CC[P][N+](=O)[O-] + [H]", "enthalpy_of_homolysis_kj_per_mol": 338.4}
{"bond": "C-H", "radicals_formed": "N#C[CH]P[N+](=O)[O-] + [H]", "enthalpy_of_homolysis_kj_per_mol": 384.1}
{"bond": "C-C", "radicals_formed": "[C]#N + [CH2]P[N+](=O)[O-]", "enthalpy_of_homolysis_kj_per_mol": 476.2}